**Computed deprotonation enthalpies of C=Cc1cc(C(F)(F)F)n[nH]1 (isolated molecules, 298.15 K, ±2 kJ/mol)**

{"ion_formed": "C=Cc1cc(C(F)(F)F)n[n-]1", "atom": "N", "deprotonation_enthalpy_kj_per_mol": 1404.9}